## Geometry and vibrations (calculated, isolated molecules, Å, at the energy minimum)

### C=CC[C@@H]1C=C[C@@H](CC(=O)O)C=C1, C11H14O2

Harmonic vibrations (cm^-1): 23, 40, 69, 78, 83, 138, 170, 196, 280, 340, 370, 394, 438, 462, 519, 533, 581, 621, 644, 650, 663, 752, 757, 841, 853, 898, 936, 938, 943, 956, 984, 1001, 1010, 1020, 1049, 1068, 1099, 1118, 1130, 1160, 1190, 1217, 1225, 1242, 1280, 1284, 1325, 1333, 1341, 1366, 1392, 1415, 1424, 1450, 1458, 1463, 1488, 1686, 1694, 1733, 1815, 2980, 3020, 3023, 3045, 3079, 3100, 3134, 3144, 3145, 3148, 3174, 3179, 3235, 3772
Zero-point energy: 6.187 eV
Entropy at 298.15 K (vibrations below 60 cm^-1 counted as 60): 475.0 J/(mol K)
Rotational constants (GHz): 2.657, 0.313, 0.300

27
C=CC[C@@H]1C=C[C@@H](CC(=O)O)C=C1 C11H14O2
O -1.4621 -0.7592 -4.7689
H 0.7915 -0.5349 5.3056
H 2.4302 1.1319 1.9220
O -1.5031 1.2723 -3.8307
H 2.2711 1.0480 -0.5381
H -0.0403 0.8513 4.4092
C 1.5056 -0.1243 3.3646
C -1.2330 -0.5484 0.0588
C -1.0354 0.2210 -1.2127
H -1.7566 1.0440 -1.2487
H 0.7226 1.4750 2.1885
C -1.3400 -0.6783 -2.4143
C 1.2946 0.5994 -0.3922
H -0.5869 -1.4598 -2.5177
H -2.2980 -1.1863 -2.2765
H 0.5578 1.4040 -2.1794
H -2.2179 -0.9734 0.2195
C 1.4546 0.6702 2.0987
C 0.7098 0.0711 4.4148
H -1.5480 -0.2011 -5.5519
H 2.2462 -0.9175 3.4043
C 0.3455 0.7988 -1.3070
H -0.5117 -1.3160 1.8639
C -1.4357 0.0770 -3.7103
H 1.8156 -1.0283 0.8599
C -0.2822 -0.7456 0.9722
C 1.1056 -0.1908 0.8665

### C=CC[C@@H]1C=C[C@H](CN)C=C1, C10H15N

Harmonic vibrations (cm^-1): 49, 72, 90, 131, 138, 224, 244, 272, 321, 340, 405, 458, 466, 547, 586, 615, 719, 742, 761, 834, 865, 872, 900, 912, 935, 937, 963, 998, 1000, 1013, 1025, 1030, 1064, 1082, 1126, 1151, 1184, 1198, 1217, 1242, 1262, 1266, 1320, 1360, 1362, 1382, 1384, 1410, 1428, 1447, 1461, 1488, 1497, 1670, 1684, 1693, 1732, 2985, 2987, 3025, 3039, 3074, 3084, 3136, 3139, 3139, 3152, 3158, 3161, 3233, 3490, 3568
Zero-point energy: 6.258 eV
Entropy at 298.15 K (vibrations below 60 cm^-1 counted as 60): 434.1 J/(mol K)
Rotational constants (GHz): 1.520, 0.933, 0.760

26
C=CC[C@@H]1C=C[C@H](CN)C=C1 C10H15N
H 1.1005 -0.2244 1.7300
H 0.1970 0.9381 -2.5743
H -2.6031 1.5883 -0.0754
C -1.5988 1.6030 -0.5038
C -0.6151 2.0207 0.5423
C -0.9149 2.2031 1.8274
C -1.2970 0.2163 -1.1154
H 1.9315 -2.4412 1.2667
H -2.0736 0.0536 -1.8730
C 0.0336 0.1890 -1.8067
H -0.6261 -2.5177 0.9259
H 2.9750 -1.7151 0.0589
C -1.4155 -0.8710 -0.0908
H -1.9239 2.0600 2.1923
H 1.9266 -0.6500 -2.0936
H 0.4076 2.1687 0.2128
H -2.3523 -0.9235 0.4532
C 0.8870 -1.7634 -0.4940
C 0.9941 -0.6971 -1.5409
H 2.1305 0.4069 0.6646
C -0.4558 -1.7582 0.1702
C 2.0093 -1.6152 0.5573
H 1.0414 -2.7405 -0.9692
H -0.1640 2.5008 2.5454
N 2.0095 -0.3678 1.3050
H -1.6033 2.3364 -1.3149

### C=CC[C@@H]1C=C[C@H](CO)C=C1, C10H14O

Harmonic vibrations (cm^-1): 63, 83, 95, 131, 145, 244, 262, 300, 341, 399, 411, 461, 470, 556, 584, 626, 730, 746, 765, 836, 874, 894, 933, 938, 941, 965, 997, 1000, 1008, 1029, 1042, 1065, 1108, 1122, 1153, 1187, 1211, 1221, 1238, 1259, 1275, 1328, 1360, 1361, 1374, 1401, 1423, 1427, 1448, 1461, 1488, 1518, 1686, 1691, 1734, 2992, 2997, 3004, 3027, 3075, 3088, 3137, 3140, 3143, 3161, 3161, 3166, 3230, 3772
Zero-point energy: 5.920 eV
Entropy at 298.15 K (vibrations below 60 cm^-1 counted as 60): 426.9 J/(mol K)
Rotational constants (GHz): 1.497, 1.004, 0.797

25
C=CC[C@@H]1C=C[C@H](CO)C=C1 C10H14O
H 2.5898 2.2811 0.4957
H -0.1518 1.6822 -2.5278
H 1.2794 -0.0937 1.2081
H -0.4720 -0.9194 -2.5669
C -0.3640 -1.8176 -0.6819
O 1.7282 -0.9459 1.2131
C -0.5509 -1.7646 0.8037
H -2.1322 0.7023 -1.5808
C 1.6033 2.4162 0.0748
H -1.4440 -0.4018 2.2963
C -0.2470 1.6758 -1.4387
C 0.7835 -1.9427 1.5395
C -0.6495 -0.8077 -1.5028
H -1.1766 -2.6095 1.1167
C 1.1094 1.5596 -0.8193
C -1.2079 -0.4900 1.2413
H -1.9308 1.4266 0.8206
H -0.7079 2.6215 -1.1464
H 1.0349 3.2778 0.4017
C -1.4777 0.5258 0.4210
H 1.2340 -2.8952 1.2619
H 0.0460 -2.7354 -1.0877
C -1.1922 0.5143 -1.0494
H 0.5912 -1.9611 2.6180
H 1.7047 0.7015 -1.1105

### C=CC[C@@H]1C=C[C@@H](CO)C=C1, C10H14O

Harmonic vibrations (cm^-1): 30, 69, 79, 119, 145, 186, 272, 288, 333, 364, 404, 462, 473, 512, 581, 636, 694, 746, 759, 844, 873, 923, 938, 940, 943, 958, 994, 1000, 1017, 1021, 1059, 1073, 1117, 1121, 1132, 1186, 1209, 1224, 1242, 1276, 1282, 1326, 1340, 1360, 1375, 1398, 1422, 1427, 1452, 1458, 1488, 1517, 1684, 1694, 1732, 2985, 2991, 3006, 3024, 3080, 3092, 3136, 3142, 3146, 3146, 3168, 3171, 3236, 3803
Zero-point energy: 5.909 eV
Entropy at 298.15 K (vibrations below 60 cm^-1 counted as 60): 436.0 J/(mol K)
Rotational constants (GHz): 2.664, 0.567, 0.528

25
C=CC[C@@H]1C=C[C@@H](CO)C=C1 C10H14O
H -1.5394 0.6753 -3.7308
H 0.2342 -0.2743 3.6477
C 0.3810 0.7727 0.2909
H -0.2158 -2.1437 1.9961
H -1.6727 2.1402 -1.3520
H 0.5579 -0.1536 -2.7828
H -1.5542 -1.4663 -2.2580
O -2.0620 1.8420 -2.1788
C 0.4115 -1.2971 1.7036
C -0.4491 -0.3464 0.8436
H -1.2087 0.0797 1.5116
C -0.1888 0.2603 -2.0936
C 2.2590 -0.4688 3.1776
H 1.1640 1.8332 -1.3334
C 0.5206 1.0204 -1.0130
C -1.0175 -0.8576 -1.5397
H -0.3843 1.9701 -3.3889
C -1.0401 1.2214 -2.9313
C -1.1451 -1.1145 -0.2388
H -1.7738 -1.9375 0.0815
C 0.9616 -0.6397 2.9290
H 0.9244 1.3757 1.0084
H 2.6023 0.0161 4.0799
H 1.2242 -1.6897 1.0896
H 3.0108 -0.8178 2.4815